Geometry, calculated (isolated molecules, Å, at the energy minimum)

COC(=O)[C@@]1(NN)CCC[C@H](N)C1, C8H17N3O2:

Rotational constants (GHz): 1.013, 0.662, 0.550

30
C8H17N3O2
H 2.7097 -0.6685 2.3405
C 1.9051 -0.1332 2.8375
C -0.3088 0.7953 0.0176
N -0.9746 1.9960 0.5557
C -1.2866 -0.3650 0.1679
O 2.0466 1.0609 0.5278
H -0.3647 3.6481 -0.3419
H -0.0354 -2.3486 -2.3524
C 0.0293 1.0007 -1.4536
H 1.5742 -0.6689 3.7192
H 0.7357 -0.1072 -3.1564
C -0.7526 -1.6508 -0.4471
C 0.9727 0.5923 0.8243
H -2.2090 -0.0879 -0.3454
C -0.4371 -1.4300 -1.9181
H 0.1841 -1.9162 0.0652
H -1.5247 -0.5213 1.2217
O 0.7588 -0.0552 1.9818
H 0.7803 3.0185 0.6370
H 0.7661 1.7951 -1.5583
N -1.7683 -2.6919 -0.3129
C 0.5484 -0.2816 -2.0969
H -1.2375 1.8183 1.5172
H -0.8918 1.3229 -1.9453
H 1.5103 -0.5440 -1.6492
N -0.2165 3.2031 0.5522
H -1.3743 -1.2095 -2.4360
H 2.2498 0.8639 3.0980
H -1.9560 -2.8766 0.6645
H -1.4335 -3.5588 -0.7145

Nc1nc(S(=O)(=O)N[C@@H]2[C@@H]3CCC[C@@H]3C[C@H]3CC[C@H]32)cs1, C14H21N3O2S2:

Rotational constants (GHz): 0.439, 0.198, 0.164

42
C14H21N3O2S2
C -3.2556 0.9332 -1.2555
H 0.1327 -0.3150 0.7314
H -3.7106 -0.2157 -3.0759
C -1.7820 1.5850 0.7532
C 1.8355 -2.2682 2.4550
C -3.4384 -0.3659 -2.0321
O 2.0763 -3.3645 -1.0555
H -0.9303 2.9265 -0.7247
H -2.4635 2.3973 1.0138
O 0.0474 -3.2689 0.3876
H -4.2252 -0.9632 -1.5655
C -0.6180 2.1028 -0.0832
N 4.8758 -0.0575 2.0967
H 1.4815 -0.9435 -1.5258
H 2.2636 0.9841 -0.1958
H -1.3768 -0.6473 -2.5899
H -2.6146 1.6113 -1.8261
S 1.1947 -2.6532 -0.1951
H -2.1174 -2.1285 -2.0280
H 4.9616 0.5307 2.9068
H 0.9733 3.4856 0.7430
C -0.1447 -0.3456 -0.3305
H 1.8503 2.3317 -1.2746
H 0.8045 1.9346 1.5791
C -2.5419 0.4794 0.0228
N 3.2008 -1.1958 0.8969
N 0.7030 -1.3380 -1.0126
C 2.1295 -2.0181 1.1560
C 0.1239 1.0249 -0.9203
H 5.1010 0.4027 1.2297
H -4.1876 1.4579 -1.0451
C 0.7247 2.4346 0.6132
C 1.4695 1.6647 -0.5030
C -2.0830 -1.0538 -1.8634
H -3.3018 0.0806 0.6987
H -0.0892 1.0143 -1.9901
H -1.8012 -1.5646 0.2182
H 1.0328 -2.8642 2.8513
C 3.7446 -0.8291 2.0182
C -1.6322 -0.7064 -0.4299
S 2.9867 -1.4641 3.4529
H -1.3999 1.1890 1.6983

Nc1nc(S(=O)(=O)N[C@@H]2[C@@H]3CCC[C@H]3C[C@H]3CC[C@@H]32)cs1, C14H21N3O2S2:

Rotational constants (GHz): 0.456, 0.188, 0.152

42
C14H21N3O2S2
H 2.1780 -4.5375 2.2733
H -0.1064 3.6147 -3.1470
C -0.6522 3.7589 -1.0329
C -0.1366 2.6013 1.2553
H 0.1178 1.3189 -2.7775
H -0.6493 -1.5876 2.6098
N 1.3269 -3.3058 0.2654
N 1.2465 -4.8446 2.0441
C -0.8264 1.6974 -2.3867
C 0.0084 -0.8150 2.2171
H -1.1571 -0.7474 -0.8079
H -0.7096 0.7596 3.5672
H 1.1001 -5.8277 2.1938
O 2.4899 -1.7161 -2.1005
H -1.1598 2.7868 1.5974
S -0.5866 -5.0207 0.0416
H -1.6232 1.2147 -2.9502
H 1.6274 -0.2547 -0.2193
H -1.8326 3.5875 -2.8646
C -0.4416 -3.8061 -1.1712
H 0.9675 -1.2599 1.9520
C 0.2081 0.4899 3.0441
H 0.0077 4.6247 -0.9926
C 0.6162 -3.0122 -0.8740
H 0.4948 3.4058 1.6386
C -0.0969 2.5572 -0.2756
C -0.4684 0.0039 -0.4147
H -1.6031 4.0524 -0.5814
S 1.0920 -1.6276 -1.8495
H -1.9427 1.5219 -0.5640
C 0.8041 -4.3436 0.8444
H -1.5707 0.3311 1.3522
C -0.5306 0.1014 1.0991
H 1.0505 0.5422 3.7297
C -0.8767 3.2424 -2.4738
H 0.9480 2.4136 -0.5814
N 0.8770 -0.3384 -0.8910
O 0.1341 -1.5543 -2.9035
C 0.3220 1.2255 1.6896
C -0.9023 1.3992 -0.8933
H -1.1029 -3.7406 -2.0167
H 1.3584 1.0888 1.3547